Calculated positions (Å), relaxed molecules. Atoms in the order of the SMILES, hydrogens last

Positions:
C1 -1.428 -0.410 4.701
C2 -0.569 -1.286 4.166
C3 0.260 -2.237 4.969
N4 -0.432 -1.451 2.774
C5 -0.212 -0.406 2.069
C6 -0.129 -0.464 0.626
C7 0.093 0.645 -0.103
C8 0.182 0.746 -1.555
C9 -0.007 -0.345 -2.413
C10 0.086 -0.202 -3.785
C11 0.375 1.044 -4.356
N12 0.405 1.196 -5.739
C13 0.562 2.138 -3.511
C14 0.466 1.984 -2.137
H15 -2.049 0.215 4.075
H16 -1.553 -0.348 5.771
H17 0.007 -3.263 4.702
H18 0.098 -2.095 6.035
H19 1.319 -2.098 4.749
H20 -0.078 0.574 2.540
H21 -0.262 -1.438 0.173
H22 0.220 1.581 0.434
H23 -0.233 -1.320 -2.005
H24 -0.070 -1.058 -4.428
H25 0.616 0.357 -6.252
H26 0.943 1.980 -6.065
H27 0.778 3.111 -3.935
H28 0.615 2.845 -1.497

SMILES: C=C(C)/N=C/C=C/c1ccc(N)cc1

Positions:
N1 -0.800 2.119 -0.900
N2 -0.507 0.803 -0.522
C3 0.086 0.501 0.642
S4 0.591 1.619 1.748
N5 0.231 -0.858 0.903
C6 0.387 -1.842 -0.086
F7 0.671 -2.994 0.504
F8 -0.732 -1.998 -0.809
F9 1.359 -1.579 -0.965
H10 0.079 2.571 -1.127
H11 -1.141 2.595 -0.070
H12 -0.974 0.098 -1.064
H13 0.752 -1.036 1.747

SMILES: NNC(=S)NC(F)(F)F

Positions:
C1 -2.123 0.267 0.124
C2 -0.844 0.643 0.154
C3 -0.231 1.334 1.334
C4 0.045 0.352 -1.020
Cl5 0.543 1.910 -1.794
C6 1.298 -0.439 -0.679
C7 0.958 -1.799 -0.083
H8 -2.543 -0.227 -0.742
H9 -2.782 0.450 0.962
H10 0.243 2.268 1.029
H11 -0.986 1.555 2.084
H12 0.540 0.716 1.796
H13 -0.528 -0.168 -1.786
H14 1.881 -0.560 -1.591
H15 1.910 0.142 0.011
H16 0.335 -2.379 -0.765
H17 1.866 -2.368 0.111
H18 0.413 -1.697 0.855

SMILES: C=C(C)[C@@H](Cl)CC

Positions:
N1 -3.403 0.949 -0.118
C2 -2.511 0.457 0.427
C3 -1.355 -0.158 1.085
C4 -0.296 -0.536 0.085
C5 0.331 0.522 -0.773
C6 1.634 1.010 -0.177
F7 1.389 1.549 1.083
N8 0.024 -1.772 0.076
O9 1.048 -2.024 -0.848
H10 -1.674 -1.044 1.628
H11 -0.942 0.562 1.794
H12 0.537 0.113 -1.761
H13 -0.355 1.361 -0.882
H14 2.075 1.794 -0.790
H15 2.341 0.192 -0.052
H16 1.155 -2.975 -0.777

SMILES: N#CC/C(CCF)=N/O

Positions:
C1 0.280 2.233 -0.974
S2 0.455 0.702 -1.908
C3 1.199 -0.310 -0.660
C4 0.847 -1.767 -0.641
C5 0.381 -0.881 0.487
C6 -1.049 -0.565 0.625
C7 -1.636 -0.429 1.811
Cl8 -3.313 -0.052 1.978
H9 1.252 2.600 -0.652
H10 -0.172 2.964 -1.641
H11 -0.367 2.082 -0.113
H12 2.222 -0.055 -0.417
H13 0.091 -2.093 -1.341
H14 1.633 -2.478 -0.443
H15 0.923 -0.975 1.419
H16 -1.628 -0.438 -0.281
H17 -1.121 -0.541 2.754

SMILES: CS[C@@H]1C[C@@H]1/C=C/Cl

Positions:
C1 1.365 -2.388 0.486
C2 2.277 -1.189 0.569
O3 3.464 -1.313 0.811
C4 1.715 0.158 0.349
C5 0.421 0.404 0.076
C6 -0.097 1.740 -0.146
C7 -1.376 2.033 -0.458
Si8 -2.792 0.843 -0.667
H9 0.902 -2.449 -0.498
H10 1.950 -3.284 0.670
H11 0.567 -2.314 1.224
H12 2.430 0.968 0.421
H13 -0.277 -0.422 0.010
H14 0.627 2.544 -0.057
H15 -1.604 3.084 -0.608
H16 -2.590 -0.387 0.123
H17 -2.949 0.466 -2.086
H18 -4.032 1.506 -0.219

SMILES: CC(=O)/C=C/C=C\[SiH3]